**Enthalpies of isomers, calculated (isolated molecules, 298.15 K)**

C6H14BNO2 (±0.02 eV)

isomer: relative enthalpy (eV)
C[C@@]1(B(O)O)CCC[C@@H]1N: 0.553
N[C@@H]1CCC[C@H](B(O)O)C1: 0.450
OB(O)N1CCCCCC1: 0.000

C6H11NO3 (±0.009 eV)

CO[C@@H]1CO[C@@H](C(N)=O)C1: 0.058
CO[C@@H]1CO[C@H](C(N)=O)C1: 0.000

C8H11ClN4O2S (±0.03 eV)

CO[C@@]1(C(=O)c2nnc(S)[nH]2)C[C@@]1(Cl)CN: 2.341
CSc1nc(Cl)nc(C(=O)N[C@@H](C)CO)n1: 0.000